Relaxed molecules: computed positions (pm); atoms in the order of the SMILES, hydrogens last

# CN(C)[C@@H]1C=CCC[C@H]1C=O

C1: at (27.2, 163.1, -158.1)
N2: at (-33.0, 30.8, -156.8)
C3: at (-160.8, 33.3, -225.7)
C4: at (-43.8, -28.2, -22.6)
C5: at (-103.3, 65.1, 80.0)
C6: at (-55.3, 81.4, 203.5)
C7: at (60.9, 3.2, 257.1)
C8: at (89.3, -119.4, 171.3)
C9: at (92.1, -82.1, 23.9)
C10: at (133.2, -197.8, -63.8)
O11: at (174.9, -303.1, -21.4)
H12: at (-35.6, 239.8, -110.7)
H13: at (44.3, 192.6, -261.5)
H14: at (123.3, 162.2, -107.1)
H15: at (-202.2, -67.3, -230.2)
H16: at (-145.5, 68.7, -327.6)
H17: at (-234.8, 99.4, -178.1)
H18: at (-111.2, -113.9, -34.0)
H19: at (-189.7, 122.8, 48.7)
H20: at (-102.4, 153.4, 269.3)
H21: at (149.3, 67.6, 261.2)
H22: at (40.6, -26.7, 360.0)
H23: at (11.1, -194.1, 187.0)
H24: at (183.3, -166.5, 199.4)
H25: at (166.6, -3.2, 8.2)
H26: at (121.6, -180.8, -172.0)

Angles: C1–N2–C3 110°, C1–N2–C4 114°, C3–N2–C4 112°, N2–C4–C5 114°, N2–C4–C9 111°, C5–C4–C9 111°, C4–C5–C6 124°, C5–C6–C7 123°, C6–C7–C8 111°, C7–C8–C9 111°, C4–C9–C8 111°, C4–C9–C10 110°, C8–C9–C10 112°, C9–C10–O11 124°

# Cc1ccc(/C=N/C(=O)CCC#N)cc1

C1: at (518.8, -42.5, 0.5)
C2: at (369.5, -35.8, -13.5)
C3: at (286.9, -62.0, 96.5)
C4: at (149.2, -57.3, 85.3)
C5: at (90.1, -26.1, -37.7)
C6: at (-54.7, -21.1, -53.9)
N7: at (-136.1, -40.8, 42.9)
C8: at (-272.6, -38.3, 9.2)
O9: at (-319.1, -94.3, -87.4)
C10: at (-357.7, 34.3, 110.7)
C11: at (-497.4, 63.9, 57.5)
C12: at (-493.7, 163.7, -49.5)
N13: at (-487.6, 244.5, -131.8)
C14: at (171.6, 0.3, -147.6)
C15: at (310.0, -4.6, -135.4)
H16: at (551.5, -145.4, 15.4)
H17: at (552.4, 15.2, 86.6)
H18: at (568.4, -3.8, -88.2)
H19: at (332.1, -86.0, 191.9)
H20: at (85.5, -77.1, 170.4)
H21: at (-92.3, 1.3, -154.0)
H22: at (-364.0, -29.4, 199.1)
H23: at (-306.3, 125.3, 141.7)
H24: at (-542.3, -27.0, 18.1)
H25: at (-560.9, 101.9, 137.3)
H26: at (126.2, 24.6, -242.9)
H27: at (372.2, 16.3, -221.3)

Angles: C1–C2–C3 120°, C1–C2–C15 121°, C3–C2–C15 119°, C2–C3–C4 121°, C3–C4–C5 120°, C4–C5–C6 122°, C4–C5–C14 119°, C6–C5–C14 119°, C5–C6–N7 123°, C6–N7–C8 116°, N7–C8–O9 124°, N7–C8–C10 113°, O9–C8–C10 123°, C8–C10–C11 112°, C10–C11–C12 111°, C11–C12–N13 178°, C5–C14–C15 120°, C2–C15–C14 121°

# COC[C@@H]1COC(=O)[C@H]1C(F)(F)F

C1: at (216.4, -219.7, -7.9)
O2: at (95.3, -147.8, 0.8)
C3: at (112.6, -24.4, 66.5)
C4: at (-20.0, 48.9, 66.7)
C5: at (-128.4, -24.3, 145.8)
O6: at (-253.6, 14.7, 87.6)
C7: at (-235.8, 63.0, -37.3)
O8: at (-325.8, 98.2, -106.9)
C9: at (-86.6, 62.5, -69.9)
C10: at (-44.8, 184.6, -147.7)
F11: at (-98.1, 187.9, -269.1)
F12: at (88.8, 186.8, -162.5)
F13: at (-78.8, 297.5, -84.6)
H14: at (255.8, -242.4, 91.5)
H15: at (195.3, -312.4, -60.2)
H16: at (291.6, -163.0, -63.4)
H17: at (145.7, -40.8, 169.8)
H18: at (188.9, 35.4, 15.8)
H19: at (-5.1, 148.3, 109.5)
H20: at (-117.4, -132.2, 136.4)
H21: at (-130.8, 3.7, 250.7)
H22: at (-65.6, -25.1, -131.3)

Angles: C1–O2–C3 112°, O2–C3–C4 108°, C3–C4–C5 113°, C3–C4–C9 115°, C5–C4–C9 101°, C4–C5–O6 106°, C5–O6–C7 111°, O6–C7–O8 123°, O6–C7–C9 109°, O8–C7–C9 128°, C4–C9–C7 104°, C4–C9–C10 114°, C7–C9–C10 112°, C9–C10–F11 112°, C9–C10–F12 110°, C9–C10–F13 112°, F11–C10–F12 107°, F11–C10–F13 108°, F12–C10–F13 107°

# C=CC[C@@H]1CC[C@H](CCl)C1=O

C1: at (34.2, 106.0, 329.2)
C2: at (121.0, 88.5, 229.8)
C3: at (105.1, -12.1, 120.4)
C4: at (94.7, 55.1, -17.8)
C5: at (-34.8, 134.6, -36.9)
C6: at (-136.6, 31.3, -87.5)
C7: at (-55.1, -57.0, -181.7)
C8: at (-103.6, -197.8, -208.0)
Cl9: at (-122.9, -290.4, -56.0)
C10: at (86.2, -54.1, -123.2)
O11: at (175.3, -128.7, -155.2)
H12: at (50.4, 180.5, 405.8)
H13: at (-55.0, 45.0, 337.0)
H14: at (209.4, 151.3, 224.9)
H15: at (16.6, -73.4, 138.7)
H16: at (191.1, -79.4, 117.9)
H17: at (184.5, 114.6, -34.6)
H18: at (-20.0, 211.8, -112.8)
H19: at (-66.8, 184.0, 54.6)
H20: at (-173.8, -28.7, -4.4)
H21: at (-222.1, 77.4, -136.5)
H22: at (-46.9, -7.5, -279.3)
H23: at (-30.8, -251.9, -267.5)
H24: at (-200.3, -198.6, -257.2)

Angles: C1–C2–C3 124°, C2–C3–C4 112°, C3–C4–C5 113°, C3–C4–C10 108°, C5–C4–C10 104°, C4–C5–C6 105°, C5–C6–C7 104°, C6–C7–C8 118°, C6–C7–C10 104°, C8–C7–C10 112°, C7–C8–Cl9 112°, C4–C10–C7 109°, C4–C10–O11 126°, C7–C10–O11 125°

# C#CC[C@@H](CN)c1ccc(C#N)cc1

C1: at (-18.2, -127.1, 437.9)
C2: at (-23.0, -129.4, 317.5)
C3: at (-28.5, -128.0, 171.6)
C4: at (-5.8, 13.2, 115.7)
C5: at (138.7, 58.9, 139.8)
N6: at (232.9, -25.4, 66.7)
C7: at (-41.1, 24.0, -30.6)
C8: at (-14.8, -79.0, -121.2)
C9: at (-44.4, -64.6, -256.1)
C10: at (-101.2, 54.2, -302.4)
C11: at (-132.1, 69.3, -441.7)
N12: at (-156.9, 81.4, -554.1)
C13: at (-128.1, 158.0, -213.2)
C14: at (-98.1, 142.1, -78.7)
H15: at (-14.6, -126.7, 544.1)
H16: at (-125.5, -165.7, 138.8)
H17: at (48.3, -194.8, 132.6)
H18: at (-70.6, 81.9, 170.5)
H19: at (146.4, 165.1, 114.2)
H20: at (159.8, 49.1, 246.4)
H21: at (236.7, 1.5, -30.7)
H22: at (326.1, -14.8, 104.1)
H23: at (29.7, -171.1, -86.7)
H24: at (-23.9, -144.6, -325.6)
H25: at (-172.5, 249.6, -249.3)
H26: at (-119.6, 222.6, -9.6)

Angles: C1–C2–C3 178°, C2–C3–C4 112°, C3–C4–C5 111°, C3–C4–C7 113°, C5–C4–C7 111°, C4–C5–N6 111°, C4–C7–C8 122°, C4–C7–C14 119°, C8–C7–C14 118°, C7–C8–C9 121°, C8–C9–C10 120°, C9–C10–C11 120°, C9–C10–C13 120°, C11–C10–C13 120°, C10–C11–N12 180°, C10–C13–C14 120°, C7–C14–C13 121°

# NC[C@H]1C=C[C@@H](S)C=C1

N1: at (101.3, 14.7, -199.9)
C2: at (-43.6, 2.7, -201.4)
C3: at (-111.8, -7.6, -62.9)
C4: at (-65.8, -130.6, 8.8)
C5: at (2.1, -129.0, 123.7)
C6: at (38.1, -2.9, 195.2)
S7: at (220.3, 12.8, 212.5)
C8: at (-19.9, 119.3, 131.9)
C9: at (-87.7, 116.5, 17.0)
H10: at (142.0, -64.7, -152.1)
H11: at (128.6, 96.9, -147.7)
H12: at (-84.3, 89.2, -254.1)
H13: at (-70.0, -85.5, -259.8)
H14: at (-219.3, -16.4, -82.6)
H15: at (-87.4, -225.7, -38.4)
H16: at (35.2, -221.5, 169.2)
H17: at (6.7, -9.2, 299.7)
H18: at (245.3, 18.8, 81.2)
H19: at (-3.7, 213.0, 183.7)
H20: at (-126.1, 209.3, -24.0)

Angles: N1–C2–C3 116°, C2–C3–C4 110°, C2–C3–C9 111°, C4–C3–C9 112°, C3–C4–C5 124°, C4–C5–C6 123°, C5–C6–S7 111°, C5–C6–C8 113°, S7–C6–C8 111°, C6–C8–C9 123°, C3–C9–C8 124°

# O=CC/C(O)=C/Br

O1: at (168.8, 232.9, 34.9)
C2: at (139.8, 127.3, -15.5)
C3: at (81.2, 11.9, 62.8)
C4: at (-34.6, -49.7, -8.8)
O5: at (2.4, -110.2, -124.0)
C6: at (-159.8, -43.1, 36.8)
Br7: at (-301.0, -122.0, -59.6)
H8: at (155.4, 109.2, -123.1)
H9: at (52.6, 47.2, 161.6)
H10: at (159.2, -64.0, 73.2)
H11: at (-76.7, -145.4, -166.9)
H12: at (-187.3, 5.8, 128.5)

Angles: O1–C2–C3 123°, C2–C3–C4 112°, C3–C4–O5 112°, C3–C4–C6 123°, O5–C4–C6 125°, C4–C6–Br7 121°

# FC(F)[C@@H](c1ccccc1)C(F)(F)F

F1: at (56.0, 157.0, -214.0)
C2: at (44.0, 213.8, -91.7)
F3: at (-83.9, 256.5, -79.3)
C4: at (72.5, 113.9, 19.8)
C5: at (-17.2, -7.5, 17.9)
C6: at (-14.9, -100.4, -86.2)
C7: at (-99.7, -210.4, -83.0)
C8: at (-187.2, -228.9, 23.3)
C9: at (-190.2, -136.6, 127.1)
C10: at (-105.4, -26.5, 124.1)
C11: at (220.4, 79.3, 25.3)
F12: at (294.2, 191.1, 35.0)
F13: at (247.2, 4.7, 132.5)
F14: at (263.6, 13.1, -81.9)
H15: at (109.6, 300.5, -88.1)
H16: at (54.4, 168.8, 112.3)
H17: at (52.5, -87.0, -169.4)
H18: at (-97.1, -281.8, -164.1)
H19: at (-252.8, -314.8, 25.2)
H20: at (-257.9, -150.1, 210.1)
H21: at (-108.0, 45.2, 205.0)

Angles: F1–C2–F3 107°, F1–C2–C4 112°, F3–C2–C4 108°, C2–C4–C5 114°, C2–C4–C11 111°, C5–C4–C11 113°, C4–C5–C6 122°, C4–C5–C10 118°, C6–C5–C10 119°, C5–C6–C7 120°, C6–C7–C8 120°, C7–C8–C9 120°, C8–C9–C10 120°, C5–C10–C9 121°, C4–C11–F12 110°, C4–C11–F13 111°, C4–C11–F14 114°, F12–C11–F13 107°, F12–C11–F14 107°, F13–C11–F14 108°